## Reaction enthalpies from bond strengths, calculated (isolated molecules, 298.15 K, bond dissociation enthalpies in kJ/mol, ±1.8 kJ/mol)

C=CC(=N)CCl + hydrogen fluoride (F) → N=C(F)CCl + ethylene (C=C); broken C-C in C=CC(=N)CCl 434.4, F-H in hydrogen fluoride (F) 570.3; formed C-F in N=C(F)CCl 504.2, C-H in ethylene (C=C) 462.1; ΔH 1004.7 - 966.3 = 38.4 kJ/mol

C=CC(=N)COC(C)=O + methane (C) → propene (C=CC) + CC(=O)OCC=N; broken C-C in C=CC(=N)COC(C)=O 427.1, C-H in methane (C) 438.0; formed C-C in propene (C=CC) 423.0, C-H in CC(=O)OCC=N 402.1; ΔH 865.1 - 825.1 = 40.0 kJ/mol

C=CC(C)=N + hydrogen fluoride (F) → CC(=N)F + ethylene (C=C); broken C-C in C=CC(C)=N 422.0, F-H in hydrogen fluoride (F) 570.3; formed C-F in CC(=N)F 506.3, C-H in ethylene (C=C) 462.1; ΔH 992.3 - 968.4 = 23.9 kJ/mol